Vibrations (computed, isolated molecules, harmonic)

**N#C/C=C\C=C\c1ccc([N+](=O)[O-])cc1, C11H8N2O2**

Frequencies (harmonic, cm-1): 17, 52, 54, 60, 126, 133, 162, 234, 265, 280, 327, 357, 416, 430, 486, 488, 535, 562, 639, 666, 695, 714, 752, 772, 842, 844, 857, 880, 897, 936, 966, 986, 996, 1013, 1032, 1122, 1134, 1137, 1202, 1220, 1247, 1301, 1327, 1347, 1351, 1384, 1422, 1450, 1534, 1583, 1623, 1646, 1650, 1678, 2268, 3148, 3172, 3180, 3189, 3204, 3218, 3236, 3237
Zero-point energy: 441 kJ/mol
Entropy at 298.15 K (vibrations below 60 cm^-1 counted as 60): 486.1 J/(mol K)
Rotational constants (GHz): 1.817, 0.212, 0.190

**N#CC/C=C/C=C/C(N)=O, C7H8N2O**

Frequencies (harmonic, cm-1): 45, 69, 70, 77, 133, 137, 229, 264, 304, 330, 358, 431, 506, 563, 624, 694, 714, 796, 877, 878, 926, 967, 979, 1030, 1042, 1085, 1177, 1219, 1240, 1302, 1321, 1339, 1369, 1402, 1471, 1627, 1672, 1707, 1759, 2303, 3049, 3085, 3157, 3163, 3168, 3171, 3616, 3758
Zero-point energy: 366 kJ/mol
Entropy at 298.15 K (vibrations below 60 cm^-1 counted as 60): 440.8 J/(mol K)
Rotational constants (GHz): 3.931, 0.446, 0.401

**N#CC/C=C/C=C\C(N)=O, C7H8N2O**

Frequencies (harmonic, cm-1): 30, 42, 88, 117, 160, 200, 222, 266, 337, 360, 386, 436, 509, 564, 575, 702, 741, 814, 847, 862, 934, 945, 992, 1032, 1081, 1090, 1140, 1216, 1262, 1296, 1319, 1325, 1348, 1468, 1473, 1627, 1655, 1702, 1750, 2298, 3051, 3110, 3147, 3158, 3174, 3210, 3611, 3751
Zero-point energy: 367 kJ/mol
Entropy at 298.15 K (vibrations below 60 cm^-1 counted as 60): 430.2 J/(mol K)
Rotational constants (GHz): 4.210, 0.448, 0.428

**N#CC/C=C\C=C/C(N)=O, C7H8N2O**

Frequencies (harmonic, cm-1): 20, 38, 42, 129, 168, 183, 220, 292, 329, 353, 406, 482, 534, 568, 590, 689, 758, 799, 829, 853, 932, 949, 991, 998, 1035, 1083, 1131, 1234, 1256, 1295, 1313, 1328, 1402, 1472, 1490, 1627, 1647, 1696, 1753, 2299, 3059, 3128, 3159, 3178, 3179, 3225, 3614, 3755
Zero-point energy: 368 kJ/mol
Entropy at 298.15 K (vibrations below 60 cm^-1 counted as 60): 430.9 J/(mol K)
Rotational constants (GHz): 4.517, 0.458, 0.441